## Bond dissociation enthalpies of CC(=O)NCCF, computed (isolated molecules, 298.15 K, machine-learned potential, ±1.8 kJ/mol)

bond,radicals formed,bond dissociation enthalpy (kJ/mol)
C-F,[CH2]CNC(C)=O + [F],478
N-H,CC(=O)[N]CCF + [H],457
C-H,CC(=O)NC[CH]F + [H],422
C-H,[CH2]C(=O)NCCF + [H],412
C-N,C[C]=O + [NH]CCF,408
C-N,CC([NH])=O + [CH2]CF,406
C-H,CC(=O)N[CH]CF + [H],392
C-C,[CH3] + O=[C]NCCF,372
C-C,[CH2]NC(C)=O + [CH2]F,361